A distorted molecule: calculated positions (Å) and forces (kcal/mol/Å, ±0.2); atoms in the order of the SMILES, hydrogens last

# C/N=C(\CCC#N)c1ccc(N)cc1

Energy above the relaxed shape: 41.3 kcal/mol

27
positions, forces
C -0.830 3.254 1.033 -27.3 -73.0 35.9
N -0.380 2.241 0.069 -11.1 14.5 -10.3
C -0.054 1.049 0.404 -28.5 67.1 91.1
C -0.052 0.690 1.918 11.1 -104.6 -55.6
C -1.399 -0.096 2.342 146.9 -76.5 -37.8
C -1.273 -0.562 3.684 3.6 -38.5 107.7
N -1.148 -0.979 4.798 -8.6 33.0 -85.2
C 0.281 0.128 -0.567 41.5 -116.1 -31.5
C 0.734 -1.230 -0.236 -20.7 46.7 30.6
C 1.044 -2.155 -1.168 7.1 -7.3 -79.3
C 0.958 -1.839 -2.626 -17.7 21.7 65.7
N 1.163 -2.791 -3.613 23.9 -18.9 36.9
C 0.536 -0.531 -2.906 -0.1 -13.9 -50.7
C 0.221 0.364 -1.920 -8.3 31.2 1.9
H 0.022 3.651 1.519 19.2 11.9 17.0
H -1.598 2.838 1.876 39.7 22.3 -44.3
H -1.289 4.006 0.479 -21.2 28.7 -16.4
H 0.905 0.073 2.096 -39.6 9.5 -1.6
H 0.093 1.485 2.505 4.2 75.7 45.2
H -2.167 0.481 2.161 -95.0 64.0 -18.4
H -1.356 -0.999 1.647 -15.0 24.7 21.1
H 0.794 -1.543 0.821 1.2 6.2 -15.3
H 1.395 -3.128 -0.856 -1.6 -3.0 -2.2
H 1.536 -2.354 -4.429 5.4 -1.2 -13.8
H 1.836 -3.466 -3.201 -15.6 7.9 -23.9
H 0.377 -0.165 -3.979 9.5 -19.0 35.7
H -0.102 1.343 -2.217 -3.0 6.9 -2.7